Proton affinities (computed, isolated molecules, 298.15 K, ±1.8 kJ/mol):

CC(S)CCF

| ion formed | atom | proton affinity (kJ/mol) |
| --- | --- | --- |
| CC([SH2+])CCF | S | 811 |

NCN=C=S

| ion formed | atom | proton affinity (kJ/mol) |
| --- | --- | --- |
| [NH3+]CN=C=S | N | 863 |
| NC[NH+]=C=S | N | 823 |

C=C(C)CC(=S)SC

| ion formed | atom | proton affinity (kJ/mol) |
| --- | --- | --- |
| C=C(C)CC(=[SH+])SC | S | 885 |
| C=C(C)CC(=S)[SH+]C | S | 796 |